Conformers (computed, isolated molecules, atoms numbered as in the SMILES, hydrogens last, from a machine-learned potential, ±0.1 kcal/mol)

**C/C=C/C=N\C(=O)OC**

conformer  shape                                                  energy above the lowest (kcal/mol)
1          C2-C3-C4-N5 -179°; C4-N5-C6-O7 -78°; N5-C6-O8-C9 175°  0.00
2          C2-C3-C4-N5 37°; C4-N5-C6-O7 -96°; N5-C6-O8-C9 175°    3.20
3          C2-C3-C4-N5 -33°; C4-N5-C6-O7 -81°; N5-C6-O8-C9 174°   3.65
4          C2-C3-C4-N5 -179°; C4-N5-C6-O7 -61°; N5-C6-O8-C9 -4°   3.83

**C/C=C\C=N/C(=O)OC**

conformer  shape                                                  energy above the lowest (kcal/mol)
1          C2-C3-C4-N5 180°; C4-N5-C6-O7 83°; N5-C6-O8-C9 -174°   0.00
2          C2-C3-C4-N5 -65°; C4-N5-C6-O7 103°; N5-C6-O8-C9 -175°  2.95
3          C2-C3-C4-N5 59°; C4-N5-C6-O7 68°; N5-C6-O8-C9 -176°    3.51

**C/C=C/C=N/C(C)(C)C**

conformer  shape                                energy above the lowest (kcal/mol)
1          C2-C3-C4-N5 180°; C4-N5-C6-C7 -180°  0.00
2          C2-C3-C4-N5 0°; C4-N5-C6-C7 61°      2.89

**C/C=C/C=N\C(C)(C)C**

conformer  shape                               energy above the lowest (kcal/mol)
1          C2-C3-C4-N5 -180°; C4-N5-C6-C7 63°  0.00
2          C2-C3-C4-N5 180°; C4-N5-C6-C7 123°  1.81

**C/C=C/C=N/C(C)C**

conformer  shape                                energy above the lowest (kcal/mol)
1          C2-C3-C4-N5 180°; C4-N5-C6-C7 -120°  0.00
2          C2-C3-C4-N5 -11°; C4-N5-C6-C7 -121°  2.77
3          C2-C3-C4-N5 180°; C4-N5-C6-C7 63°    3.20
4          C2-C3-C4-N5 -1°; C4-N5-C6-C7 63°     6.10

**C/C=C/C=N\C(C)C**

conformer  shape                               energy above the lowest (kcal/mol)
1          C2-C3-C4-N5 180°; C4-N5-C6-C7 -91°  0.00
2          C2-C3-C4-N5 -44°; C4-N5-C6-C7 108°  3.57
3          C2-C3-C4-N5 -180°; C4-N5-C6-C7 65°  4.14